## Conformers (computed, isolated molecules, atoms numbered as in the SMILES, hydrogens last, ±0.4 kJ/mol)

### CN(c1cccc2ncnnc12)[C@H]1CCCCS1

conformer: shape | relative energy (kJ/mol)
1: C1-N2-C3-C4 -12°; C1-N2-C13-C14 -75°; N2 on C13 equatorial | 0.0
2: C1-N2-C3-C4 -12°; C1-N2-C13-C14 -69°; N2 on C13 equatorial | 0.1
3: C1-N2-C3-C4 104°; C1-N2-C13-C14 172°; N2 on C13 axial | 12.1
4: C1-N2-C3-C4 147°; C1-N2-C13-C14 -70°; N2 on C13 equatorial | 14.9
5: C1-N2-C3-C4 147°; C1-N2-C13-C14 -51°; N2 on C13 equatorial | 15.5

### C[S@](=O)CC(O)(O)c1ccc(N)cc1

1: C1-S2-C4-C5 164°; S2-C4-C5-O6 54°; C4-C5-O6-H20 -173°; C4-C5-O7-H21 44°; C4-C5-C8-C9 100°; hydrogen bond O7-H···O3 1.85 Å | 0.0
2: C1-S2-C4-C5 77°; S2-C4-C5-O6 55°; C4-C5-O6-H20 -46°; C4-C5-O7-H21 176°; C4-C5-C8-C9 79°; hydrogen bond O6-H···O3 1.79 Å | 0.6
3: C1-S2-C4-C5 96°; S2-C4-C5-O6 69°; C4-C5-O6-H20 -60°; C4-C5-O7-H21 72°; C4-C5-C8-C9 -86°; hydrogen bond O6-H···O3 1.98 Å; hydrogen bond O7-H···O3 2.05 Å | 8.4
4: C1-S2-C4-C5 164°; S2-C4-C5-O6 -68°; C4-C5-O6-H20 41°; C4-C5-O7-H21 172°; C4-C5-C8-C9 73°; hydrogen bond O6-H···O3 1.86 Å | 9.7
5: C1-S2-C4-C5 81°; S2-C4-C5-O6 173°; C4-C5-O6-H20 -177°; C4-C5-O7-H21 -46°; C4-C5-C8-C9 111°; hydrogen bond O7-H···O3 1.80 Å | 12.1

### [SiH3]c1ccc(S)s1

1: C4-C5-S6-H13 -109° | 0.0
2: C4-C5-S6-H13 -2° | 6.2

### CCO[C@]1(C)CC[C@H]2CSCC[C@@H]2C1

1: C1-C2-O3-C4 179°; C2-O3-C4-C5 -64°; O3 on C4 equatorial; C5 on C4 axial; C9 on C8 equatorial; C12 on C13 equatorial; C7 on C8 equatorial; C14 on C13 equatorial | 0.0
2: C1-C2-O3-C4 -72°; C2-O3-C4-C5 -36°; O3 on C4 equatorial; C5 on C4 axial; C9 on C8 equatorial; C12 on C13 equatorial; C7 on C8 equatorial; C14 on C13 equatorial | 11.5
3: C1-C2-O3-C4 -73°; C2-O3-C4-C5 87°; O3 on C4 equatorial; C5 on C4 axial; C9 on C8 equatorial; C12 on C13 equatorial; C7 on C8 equatorial; C14 on C13 equatorial | 13.0
4: C1-C2-O3-C4 175°; C2-O3-C4-C5 63° | 18.6

### CCO[C@]1(C)CC[C@@H]2CSCC[C@H]2C1

1: C1-C2-O3-C4 -178°; C2-O3-C4-C5 64°; O3 on C4 axial; C5 on C4 equatorial; C9 on C8 equatorial; C12 on C13 equatorial; C7 on C8 equatorial; C14 on C13 equatorial | 0.0
2: C1-C2-O3-C4 176°; C2-O3-C4-C5 58°; O3 on C4 axial; C5 on C4 equatorial; C9 on C8 equatorial; C12 on C13 equatorial; C7 on C8 equatorial; C14 on C13 equatorial | 0.2
3: C1-C2-O3-C4 -116°; C2-O3-C4-C5 60°; O3 on C4 axial; C5 on C4 equatorial; C9 on C8 equatorial; C12 on C13 equatorial; C7 on C8 equatorial; C14 on C13 equatorial | 6.2
4: C1-C2-O3-C4 -72°; C2-O3-C4-C5 -36°; O3 on C4 axial; C5 on C4 equatorial; C9 on C8 equatorial; C12 on C13 equatorial; C7 on C8 equatorial; C14 on C13 equatorial | 12.9
5: C1-C2-O3-C4 72°; C2-O3-C4-C5 36°; O3 on C4 axial; C5 on C4 equatorial; C9 on C8 equatorial; C12 on C13 equatorial; C7 on C8 equatorial; C14 on C13 equatorial | 13.0

### CCO[C@]1(C)CC[C@@H]2CSCC[C@@H]2C1

1: C1-C2-O3-C4 180°; C2-O3-C4-C5 62°; O3 on C4 axial; C5 on C4 equatorial; C9 on C8 equatorial; C12 on C13 axial; C7 on C8 axial; C14 on C13 equatorial | 0.0
2: C1-C2-O3-C4 -175°; C2-O3-C4-C5 -57°; O3 on C4 equatorial; C5 on C4 axial; C9 on C8 axial; C12 on C13 equatorial; C7 on C8 equatorial; C14 on C13 axial | 3.4
3: C1-C2-O3-C4 179°; C2-O3-C4-C5 62°; O3 on C4 equatorial; C5 on C4 axial; C9 on C8 axial; C12 on C13 equatorial; C7 on C8 equatorial; C14 on C13 axial | 3.4
4: C1-C2-O3-C4 166°; C2-O3-C4-C5 168°; O3 on C4 equatorial; C5 on C4 axial; C9 on C8 axial; C12 on C13 equatorial; C7 on C8 equatorial; C14 on C13 axial | 6.3
5: C1-C2-O3-C4 73°; C2-O3-C4-C5 150°; O3 on C4 equatorial; C5 on C4 axial; C9 on C8 axial; C12 on C13 equatorial; C7 on C8 equatorial; C14 on C13 axial | 17.7